Calculated positions (Å), relaxed positions (Å), forces (kcal/mol/Å, ±0.2) and work on the way back, half of force times distance (kcal/mol), a distorted molecule. Atoms in the order of the SMILES, hydrogens last

C=C[C@@H](Cl)C[C@@H](C=C)c1ccc(N)cc1

atom x y z x0 y0 z0 Fx Fy Fz work
C1 -3.408 -0.301 2.214 -3.337 -0.263 2.166 187.7 -32.6 -119.3 8.9
C2 -3.176 -0.390 0.826 -3.278 -0.360 0.839 -188.5 68.3 102.9 11.3
C3 -2.041 -0.607 0.114 -2.028 -0.699 0.104 86.1 -46.6 -76.7 3.1
Cl4 -2.357 -2.247 -0.744 -2.311 -2.226 -0.827 -4.8 -3.0 -13.7 0.4
C5 -1.693 0.475 -0.974 -1.598 0.407 -0.845 80.8 -3.0 139.3 12.9
C6 -0.264 0.210 -1.574 -0.279 0.134 -1.568 -67.0 -128.3 62.2 5.6
C7 0.004 1.210 -2.438 0.109 1.244 -2.508 106.6 12.4 -99.6 9.3
C8 -0.572 2.270 -2.819 -0.539 2.392 -2.698 -112.2 166.8 31.1 10.2
C9 0.915 -0.195 -0.640 0.839 -0.140 -0.583 -101.0 185.2 -8.6 8.7
C10 1.195 -1.402 -0.369 1.327 -1.430 -0.389 95.6 -160.9 42.4 8.1
C11 2.320 -1.507 0.607 2.319 -1.694 0.548 -34.0 -212.1 -87.9 22.4
C12 2.928 -0.554 1.274 2.850 -0.664 1.325 77.6 -141.4 72.1 6.6
N13 3.934 -0.920 2.268 3.892 -0.910 2.222 -19.6 71.5 0.0 0.8
C14 2.357 0.575 1.105 2.367 0.634 1.135 -15.9 217.6 35.6 6.9
C15 1.375 0.869 0.216 1.379 0.886 0.194 -14.5 3.9 -52.7 0.6
H16 -4.236 -0.082 2.660 -4.252 0.013 2.669 -114.6 29.3 51.3 2.5
H17 -2.451 -0.328 2.797 -2.469 -0.460 2.780 -27.8 -8.2 -2.3 0.8
H18 -4.157 -0.037 0.228 -4.155 -0.170 0.230 52.7 -28.1 20.7 1.9
H19 -1.203 -1.059 0.676 -1.228 -0.937 0.804 -1.6 33.9 1.9 2.2
H20 -1.520 1.355 -0.202 -1.501 1.315 -0.242 -15.2 -22.0 -41.1 1.1
H21 -2.473 0.676 -1.631 -2.396 0.578 -1.571 -25.5 3.8 -28.0 -2.0
H22 -0.434 -0.771 -2.090 -0.407 -0.770 -2.168 4.4 17.4 -7.9 0.4
H23 0.862 1.086 -3.072 1.024 1.063 -3.063 23.5 -12.9 1.4 2.1
H24 -1.510 2.705 -2.218 -1.452 2.636 -2.173 38.4 -29.1 -30.9 1.4
H25 -0.180 3.161 -3.385 -0.166 3.125 -3.400 0.2 -42.2 -0.6 0.8
H26 0.787 -2.344 -0.924 0.918 -2.244 -0.972 19.2 44.9 29.1 2.8
H27 2.784 -2.831 0.647 2.686 -2.704 0.677 -31.5 97.1 5.8 7.8
H28 3.830 -1.882 2.552 3.930 -1.857 2.561 -3.5 6.2 5.4 -0.1
H29 3.870 -0.197 3.060 3.952 -0.250 2.978 6.7 -46.1 -32.8 2.8
H30 2.789 1.413 1.733 2.778 1.447 1.719 -17.7 -13.7 -16.3 0.0
H31 0.985 1.899 -0.027 1.026 1.901 0.056 15.2 -27.9 17.1 1.0

Sum of the work: 141.4 kcal/mol. Energy above the relaxed shape: 145.0 kcal/mol